Calculated forces (eV/Å, ±0.009) and positions (Å), a distorted molecule. Atoms in the order of the SMILES, hydrogens last

## COC(=O)/C=C/c1cccs1

Energy above the relaxed shape: 7.875 eV

19
forces, positions
C 0.128 10.575 1.841 -1.579 3.676 -1.705
O 3.603 -8.656 3.781 -1.363 2.461 -1.730
C -4.124 -3.449 -6.152 -0.542 2.021 -0.420
O 0.686 0.856 0.872 -0.280 2.751 0.440
C 9.514 15.250 19.960 -0.530 0.494 -0.663
C -6.183 -8.123 -11.995 0.349 0.076 0.550
C 0.876 3.797 5.260 0.631 -1.491 0.531
C -0.612 -3.769 -6.609 1.237 -2.000 1.766
C -1.267 3.512 4.081 1.604 -3.462 1.508
C -1.610 0.078 -4.098 0.843 -3.901 0.559
S 0.549 -0.961 0.682 0.066 -2.689 -0.495
H -0.518 -1.436 -1.182 -2.078 4.184 -0.782
H -0.334 1.435 -0.403 -2.091 3.854 -2.628
H -1.266 -1.293 -1.529 -0.611 4.374 -1.492
H -4.365 -12.579 -12.296 -0.699 -0.138 -1.186
H 2.809 4.339 5.895 0.719 0.507 1.294
H 1.610 2.608 2.588 1.828 -1.525 2.411
H 0.659 -0.036 -0.226 1.930 -4.100 2.316
H -0.154 -2.149 -0.470 0.802 -4.833 0.125